Geometry (computed, gas phase, Å, at the energy minimum)

CC(=O)C[C@@H](CO)Cc1ccc(N)cc1, C12H17NO2

Rotational constants (GHz): 1.085, 0.359, 0.307

32
CC(=O)C[C@@H](CO)Cc1ccc(N)cc1 C12H17NO2
C -1.6523 -1.9522 1.4449
C -0.7410 -2.1104 0.2600
O -1.1412 -2.6013 -0.7788
C 0.6844 -1.6485 0.4566
C 1.4628 -1.1698 -0.7765
C 1.9558 -2.2891 -1.6955
O 0.9807 -2.8307 -2.5561
C 0.7138 -0.0886 -1.5688
C 0.1772 1.0140 -0.6974
C -1.1918 1.1702 -0.4925
C -1.6943 2.1551 0.3519
C -0.8296 3.0200 1.0209
N -1.3259 4.0553 1.8190
C 0.5455 2.8771 0.8170
C 1.0331 1.8905 -0.0272
H -1.8323 -0.8875 1.6033
H -2.5923 -2.4652 1.2686
H -1.1714 -2.3360 2.3448
H 0.6709 -0.8574 1.2082
H 1.2111 -2.4921 0.9174
H 2.3717 -0.7142 -0.3680
H 2.4150 -3.0731 -1.0799
H 2.7369 -1.8852 -2.3414
H 0.1606 -2.9211 -2.0508
H -0.1053 -0.5500 -2.1182
H 1.3998 0.3173 -2.3159
H -1.8817 0.5115 -1.0063
H -2.7639 2.2622 0.4824
H -0.6895 4.3644 2.5346
H -2.2409 3.8793 2.1993
H 1.2307 3.5516 1.3149
H 2.1035 1.8038 -0.1703

CC(=O)C[C@@H](CO)c1ccc(C#N)cc1, C12H13NO2

Rotational constants (GHz): 1.565, 0.269, 0.247

28
CC(=O)C[C@@H](CO)c1ccc(C#N)cc1 C12H13NO2
C 0.0513 -3.0305 2.5207
C 0.2041 -2.7575 1.0521
O 0.7913 -3.5280 0.3160
C -0.3805 -1.4697 0.5162
C 0.6975 -0.3800 0.3307
C 1.8705 -0.8819 -0.5276
O 1.4605 -1.5889 -1.6800
C 0.0455 0.8636 -0.2236
C -0.2136 1.9493 0.6122
C -0.8344 3.0933 0.1300
C -1.2044 3.1594 -1.2128
C -1.8502 4.3354 -1.7194
N -2.3749 5.2853 -2.1247
C -0.9467 2.0812 -2.0625
C -0.3285 0.9427 -1.5687
H -1.0070 -3.1588 2.7515
H 0.3997 -2.1723 3.0966
H 0.6018 -3.9226 2.8005
H -0.8310 -1.6775 -0.4537
H -1.1544 -1.0930 1.1849
H 1.1084 -0.1252 1.3128
H 2.5215 -1.5074 0.0877
H 2.4541 -0.0273 -0.8669
H 1.2256 -2.4757 -1.3789
H 0.0768 1.9018 1.6537
H -1.0301 3.9319 0.7822
H -1.2321 2.1419 -3.1027
H -0.1209 0.1103 -2.2263